## Calculated bond strengths of C=Cc1ccc(SC)s1 (gas phase, 298.15 K, machine-learned potential, ±2 kJ/mol)

bond: radicals formed, bond dissociation enthalpy (kJ/mol)
- C-S: C=Cc1ccc([S])s1 + methyl radical ([CH3]), 250.3
- C-S: C=Cc1cc[c]s1 + C[S], 380.3
- C-H: [CH2]Sc1ccc(C=C)s1 + hydrogen atom ([H]), 395.2
- C-H: C=[C]c1ccc(SC)s1 + hydrogen atom ([H]), 423.9
- C-H: [CH]=Cc1ccc(SC)s1 + hydrogen atom ([H]), 467.6
- C-H: C=Cc1[c]cc(SC)s1 + hydrogen atom ([H]), 482.5
- C-H: C=Cc1c[c]c(SC)s1 + hydrogen atom ([H]), 485.7
- C-C: vinyl radical ([CH]=C) + CSc1cc[c]s1, 506.1